Enthalpies of isomers, calculated (isolated molecules, 298.15 K)

C7H10F3NO2 (±1 kJ/mol):

isomer	enthalpy above the lowest of these (kJ/mol)
O/N=C(/COC(F)(F)F)C1CCC1	2
O/N=C(\COC(F)(F)F)C1CCC1	0

C5H6Cl2O (±1.5 kJ/mol):

isomer	enthalpy above the lowest of these (kJ/mol)
O=C[C@H](/C=C\Cl)CCl	18
O=C(/C=C/CCl)CCl	0

C11H11Br (±0.9 kJ/mol):

isomer	enthalpy above the lowest of these (kJ/mol)
Br[C@H]1C[C@H]1/C=C\c1ccccc1	7
Br[C@H]1C[C@@H]1/C=C\c1ccccc1	2
Br[C@H]1C[C@@H]1/C=C/c1ccccc1	1
Br[C@H]1C[C@H]1/C=C/c1ccccc1	0

C9H18BNO2 (±1 kJ/mol):

isomer	enthalpy above the lowest of these (kJ/mol)
OB(O)[C@H]1CCN[C@@H]2CCCC[C@@H]21	34
OB(O)[C@H]1CCN[C@H]2CCCC[C@H]21	30
OB(O)[C@H]1CCN[C@@H]2CCCC[C@H]21	9
OB(O)[C@H]1CCN[C@H]2CCCC[C@@H]21	0

C4H5NO5 (±0.8 kJ/mol):

isomer	enthalpy above the lowest of these (kJ/mol)
O=C1O[C@H]([N+](=O)[O-])C[C@@H]1O	8
O=C1O[C@H]([N+](=O)[O-])C[C@H]1O	0

C8H11NO (±0.8 kJ/mol):

isomer	enthalpy above the lowest of these (kJ/mol)
C=C[C@H](CC)O/C=C\C#N	1
C=C[C@H](CC)O/C=C/C#N	0

C15H28F2N2 (±1.2 kJ/mol):

isomer	enthalpy above the lowest of these (kJ/mol)
CC(C)[C@]1(N)CCN[C@H]2CCC[C@H](C(F)F)C[C@H]2C1	8
CC(C)[C@]1(N)CCN[C@H]2CCC[C@H](C(F)F)C[C@@H]2C1	2
CC(C)[C@]1(N)CCN[C@H]2CCC[C@@H](C(F)F)C[C@H]2C1	1
CC(C)[C@]1(N)CCN[C@H]2CCC[C@@H](C(F)F)C[C@@H]2C1	0

C4H5FO2 (±0.7 kJ/mol):

isomer	enthalpy above the lowest of these (kJ/mol)
O=C(F)/C=C\CO	5
O=C(F)/C=C/CO	0